Reaction thermochemistry (computed, isolated molecules, 298.15 K, from a machine-learned potential, ±3 kJ/mol)

| reaction | ΔH (kJ/mol) | ΔG (kJ/mol) |
| --- | --- | --- |
| CS(=O)(=O)COC(=O)Cc1ccccc1 + ClCl = CS(=O)(=O)COC(=O)Cc1cccc(Cl)c1 + Cl | -119.6 | -116.2 |
| CS(=O)(=O)COC(=O)Cc1ccccc1 + O[N+](=O)[O-] = CS(=O)(=O)COC(=O)Cc1ccc([N+](=O)[O-])cc1 + O | -123.0 | -116.4 |
| CS(=O)(=O)OCC(=O)OCCO = C=COC(=O)COS(C)(=O)=O + O | 41.7 | -8.2 |
| CS(=O)(=O)OCC(=O)OCCO + O = CS(=O)(=O)OCC(=O)O + OCCO | 19.2 | 10.0 |
| CS(=O)(=O)OCC(=O)OCCc1ccccc1 + ClCl = CS(=O)(=O)OCC(=O)OCCc1ccc(Cl)cc1 + Cl | -116.8 | -116.1 |
| CS(=O)(=O)OCC(=O)OCCc1ccccc1 + ClCl = CS(=O)(=O)OC(Cl)C(=O)OCCc1ccccc1 + Cl | -99.8 | -95.6 |
| CS(=O)CC(=O)OCBr + Cl = CS(=O)CC(=O)OCCl + Br | 6.2 | 5.6 |
| CS(=O)CC(=O)OCBr + ClCl = CS(=O)CC(=O)OC(Cl)Br + Cl | -100.7 | -97.3 |
| CS(=O)CC(=O)OCC(F)(F)F + O = CS(=O)CC(=O)O + OCC(F)(F)F | -3.5 | -8.7 |
| CS(=O)CC(=O)OCC(F)(F)F + ClCl = CS(=O)C(Cl)C(=O)OCC(F)(F)F + Cl | -96.5 | -93.1 |
| CS(=O)CC(=O)OCC1CO1 + C = CCS(C)=O + O=COCC1CO1 | 30.4 | 18.1 |
| CS(=O)CC(=O)OCC1CO1 + ClCl = O=C(CS(=O)CCl)OCC1CO1 + Cl | -110.8 | -105.0 |
| CS(=O)CC(=O)OCCF + O = CS(=O)CC(=O)O + OCCF | 3.1 | -0.2 |
| CS(=O)CC(=O)OCCF + ClCl = CS(=O)CC(=O)OC(Cl)CF + Cl | -118.0 | -113.9 |
| CS(=O)COC(=O)CN + O = CS(=O)CO + NCC(=O)O | -8.1 | -11.6 |
| CS(=O)COC(=O)CN + ClCl = NCC(=O)OCS(=O)CCl + Cl | -108.3 | -103.3 |